**Computed isomers of C9H7N3 (gas phase, 298.15 K, from a machine-learned potential, ±2 kJ/mol)**

isomer: ΔH relative to the lowest isomer listed (kJ/mol)
C=Cc1ncc2ccncc2n1: 38.3
c1cnc(-c2ccncc2)nc1: 0.0